# Calculated conformers (gas phase, atoms numbered as in the SMILES, hydrogens last, ±0.004 eV)

## Cc1c(Cl)[nH]c(C(C)(C)C)c1/C=N\OCC(=O)c1ccccc1

conformer,shape,energy above the lowest (eV)
1,N5-C6-C7-C8 -41°; C6-C11-C12-N13 61°; C12-N13-O14-C15 155°; N13-O14-C15-C16 -68°; O14-C15-C16-O17 146°,0.000
2,N5-C6-C7-C8 -162°; C6-C11-C12-N13 118°; C12-N13-O14-C15 -170°; N13-O14-C15-C16 119°; O14-C15-C16-O17 123°,0.083

## N[C@@H](CCl)c1ccc(Cl)cc1

conformer,shape,energy above the lowest (eV)
1,H12-N1-C2-C3 176°; N1-C2-C3-Cl4 -64°; N1-C2-C5-C6 -36°,0.000
2,H12-N1-C2-C3 -172°; N1-C2-C3-Cl4 -174°; N1-C2-C5-C6 137°,0.070
3,H12-N1-C2-C3 -57°; N1-C2-C3-Cl4 64°; N1-C2-C5-C6 152°,0.076
4,H12-N1-C2-C3 52°; N1-C2-C3-Cl4 -59°; N1-C2-C5-C6 120°,0.104
5,H12-N1-C2-C3 -72°; N1-C2-C3-Cl4 -174°; N1-C2-C5-C6 -58°,0.118

## Nc1ccnc(CCO)n1

conformer,shape,energy above the lowest (eV)
1,H11-N1-C2-C3 168°; N5-C6-C7-C8 24°; C6-C7-C8-O9 -68°; C7-C8-O9-H19 59°; hydrogen bond O9-H···N5 2.04 Å,0.000
2,H11-N1-C2-C3 -20°; N5-C6-C7-C8 151°; C6-C7-C8-O9 70°; C7-C8-O9-H19 -55°; hydrogen bond O9-H···N10 2.05 Å,0.030
3,H11-N1-C2-C3 21°; N5-C6-C7-C8 89°; C6-C7-C8-O9 180°; C7-C8-O9-H19 65°,0.149
4,H11-N1-C2-C3 21°; N5-C6-C7-C8 90°; C6-C7-C8-O9 180°; C7-C8-O9-H19 -65°,0.155

## CC(=O)C[C@@H]1C(=O)N[C@H]1C1CC1

conformer,shape,energy above the lowest (eV)
1,C1-C2-C4-C5 175°; C2-C4-C5-C6 171°; N8-C9-C10-C11 33°,0.000
2,C1-C2-C4-C5 176°; C2-C4-C5-C6 172°; N8-C9-C10-C11 -93°,0.006
3,C1-C2-C4-C5 -100°; C2-C4-C5-C6 48°; N8-C9-C10-C11 -94°,0.023
4,C1-C2-C4-C5 91°; C2-C4-C5-C6 169°; N8-C9-C10-C11 -96°,0.028
5,C1-C2-C4-C5 -165°; C2-C4-C5-C6 47°; N8-C9-C10-C11 -93°,0.045

## CC(=O)C[C@@](O)(C#N)[C@@H]1CO1

conformer,shape,energy above the lowest (eV)
1,C1-C2-C4-C5 -161°; C2-C4-C5-O6 -57°; C4-C5-O6-H17 50°; C4-C5-C9-C10 130°; hydrogen bond O6-H···O3 1.91 Å,0.000
2,C1-C2-C4-C5 123°; C2-C4-C5-O6 54°; C4-C5-O6-H17 -26°; C4-C5-C9-C10 133°; hydrogen bond O6-H···O3 1.84 Å,0.043
3,C1-C2-C4-C5 -154°; C2-C4-C5-O6 -62°; C4-C5-O6-H17 54°; C4-C5-C9-C10 28°; hydrogen bond O6-H···O3 1.96 Å,0.064
4,C1-C2-C4-C5 166°; C2-C4-C5-O6 -173°; C4-C5-O6-H17 -87°; C4-C5-C9-C10 155°; hydrogen bond O6-H···O11 2.05 Å,0.099

## C#C[C@@H]1CCC[C@H](CO)N1

conformer,shape,energy above the lowest (eV)
1,C6-C7-C8-O9 -62°; C7-C8-O9-H22 -40°; C2 on C3 equatorial; C8 on C7 equatorial; hydrogen bond O9-H···N10 2.26 Å,0.000
2,C6-C7-C8-O9 177°; C7-C8-O9-H22 170°; C2 on C3 equatorial; C8 on C7 equatorial,0.024
3,C6-C7-C8-O9 -177°; C7-C8-O9-H22 92°; C2 on C3 equatorial; C8 on C7 equatorial,0.045
4,C6-C7-C8-O9 -62°; C7-C8-O9-H22 -169°; C2 on C3 equatorial; C8 on C7 equatorial,0.091
5,C6-C7-C8-O9 66°; C7-C8-O9-H22 -176°; C2 on C3 equatorial; C8 on C7 equatorial,0.094